Electron affinities of radicals, computed (isolated molecules, 298.15 K, from a machine-learned potential, ±0.02 eV)

radical: anion; electron affinity (eV)
CSc1cscc1C[O]: CSc1cscc1C[O-]; 2.374